Calculated forces (hartree/bohr, ±0.00018) and positions (bohr), distorted molecules. Atoms in the order of the SMILES, hydrogens last

**COC(=O)C[C@H](CN)P(C)C**

Energy above the relaxed shape: 0.1314 hartree

atom	Fx (hartree/bohr)	Fy (hartree/bohr)	Fz (hartree/bohr)	x (bohr)	y (bohr)	z (bohr)
C1	0.0577	-0.1550	0.0751	-6.454	-0.463	4.644
O2	-0.1487	-0.0574	-0.0018	-4.660	-1.647	2.845
C3	0.1352	0.1264	0.0470	-2.683	-0.601	2.435
O4	-0.0112	-0.0352	-0.0466	-1.901	1.155	3.917
C5	0.0424	-0.0807	0.0035	-1.113	-1.589	0.366
C6	-0.0361	-0.0424	0.0464	0.765	0.200	-1.060
C7	0.0675	0.0975	-0.0675	-0.843	1.609	-2.742
N8	-0.0061	-0.0151	0.0958	-2.860	2.928	-1.716
P9	0.0574	0.0163	-0.0139	3.097	-1.787	-2.497
C10	-0.0197	-0.0555	-0.0319	5.471	0.946	-3.387
C11	-0.0211	-0.0942	-0.0566	5.121	-2.587	0.239
H12	0.0201	0.0354	-0.0124	-8.003	-1.988	4.847
H13	-0.0357	0.0239	-0.0312	-5.219	-0.781	6.496
H14	-0.0182	0.0775	-0.0220	-6.923	1.309	4.298
H15	0.0080	0.0103	0.0095	-2.312	-2.640	-1.019
H16	-0.0344	0.0514	-0.0264	0.135	-3.408	1.401
H17	0.0140	0.0218	0.0223	1.596	1.346	0.319
H18	-0.0252	-0.0501	0.0103	0.577	3.363	-3.646
H19	-0.0107	-0.0120	-0.0162	-1.384	0.508	-4.322
H20	-0.0349	0.0323	-0.0480	-3.862	3.844	-2.870
H21	0.0000	-0.0193	-0.0207	-2.450	4.092	-0.178
H22	-0.0019	-0.0106	0.0094	7.315	0.386	-4.126
H23	0.0034	0.0297	0.0298	5.627	2.034	-1.778
H24	-0.0111	0.0233	-0.0112	4.606	1.798	-4.972
H25	-0.0033	0.0053	0.0037	4.371	-4.268	1.191
H26	0.0146	0.0691	0.0568	5.532	-1.286	1.506
H27	-0.0019	0.0075	-0.0030	6.881	-3.361	-0.541

**C=C/C=C(\CC#N)C(=O)C(=O)OC**

Energy above the relaxed shape: 0.0706 hartree

atom	Fx (hartree/bohr)	Fy (hartree/bohr)	Fz (hartree/bohr)	x (bohr)	y (bohr)	z (bohr)
C1	0.0324	-0.0311	0.0223	0.567	-0.291	6.489
C2	-0.0466	0.0737	0.0581	-0.099	1.076	4.522
C3	0.0145	-0.0390	-0.0989	0.334	0.459	2.044
C4	0.0323	-0.0132	0.0604	-0.521	1.857	-0.061
C5	-0.0548	-0.0460	-0.1007	-1.652	4.462	0.256
C6	-0.0882	-0.0004	0.0444	-4.207	4.196	1.246
N7	0.0862	0.0083	-0.0375	-6.295	3.975	2.134
C8	0.0300	-0.0531	0.0080	0.092	1.079	-2.594
O9	-0.0244	0.0447	-0.0427	-0.506	2.070	-4.500
C10	-0.1060	-0.0299	-0.0115	1.692	-1.348	-3.077
O11	0.0823	-0.0082	0.0228	3.625	-1.912	-2.244
O12	0.0192	0.0155	-0.0027	0.126	-3.108	-4.342
C13	0.0701	0.0539	0.0422	1.376	-5.496	-5.059
H14	-0.0033	0.0008	-0.0119	0.279	0.195	8.477
H15	-0.0069	-0.0017	0.0060	1.778	-1.919	6.104
H16	0.0177	-0.0318	-0.0264	-1.183	2.892	5.164
H17	-0.0271	0.0506	0.0120	1.410	-1.509	1.622
H18	0.0352	0.0424	0.0332	-0.546	5.666	1.229
H19	0.0082	-0.0038	0.0528	-1.922	5.081	-1.937
H20	-0.0084	0.0049	-0.0244	1.959	-6.453	-3.238
H21	-0.0382	-0.0176	0.0156	3.247	-4.923	-6.101
H22	-0.0243	-0.0188	-0.0212	0.107	-6.502	-6.144